Calculated bond strengths (gas phase, 298.15 K, machine-learned potential, ±2 kJ/mol)

**CCc1cccc(C(N)=O)c1C(N)=O**

bond: radicals formed; bond dissociation enthalpy (kJ/mol)
C-C: [CH3] (methyl radical) + [CH2]c1cccc(C(N)=O)c1C(N)=O; 328.1
C-H: C[CH]c1cccc(C(N)=O)c1C(N)=O + [H] (hydrogen atom); 369.0
C-C: CCc1[c]c(C(N)=O)ccc1 + N[C]=O; 406.4
C-C: CCc1ccc[c]c1C(N)=O + N[C]=O; 413.3
C-N: CCc1cccc([C]=O)c1C(N)=O + [NH2] (amino radical); 417.4
C-N: CCc1cccc(C(N)=O)c1[C]=O + [NH2] (amino radical); 419.4
C-C: [CH2]C (ethyl radical) + NC(=O)c1[c]cccc1C(N)=O; 424.8
C-H: [CH2]Cc1cccc(C(N)=O)c1C(N)=O + [H] (hydrogen atom); 425.9
N-H: CCc1cccc(C(N)=O)c1C([NH])=O + [H] (hydrogen atom); 470.2
C-H: CCc1[c]ccc(C(N)=O)c1C(N)=O + [H] (hydrogen atom); 471.7
C-H: CCc1c[c]cc(C(N)=O)c1C(N)=O + [H] (hydrogen atom); 472.0
N-H: CCc1cccc(C([NH])=O)c1C(N)=O + [H] (hydrogen atom); 472.9
C-H: CCc1cc[c]c(C(N)=O)c1C(N)=O + [H] (hydrogen atom); 474.9

**CCc1cccc(C(N)=O)c1S**

C-C: [CH3] (methyl radical) + [CH2]c1cccc(C(N)=O)c1S; 325.6
S-H: CCc1cccc(C(N)=O)c1[S] + [H] (hydrogen atom); 345.6
C-S: CCc1[c]c(C(N)=O)ccc1 + [SH] (sulfanyl radical); 359.0
C-H: C[CH]c1cccc(C(N)=O)c1S + [H] (hydrogen atom); 367.6
C-N: CCc1cccc([C]=O)c1S + [NH2] (amino radical); 408.2
C-C: CCc1ccc[c]c1S + N[C]=O; 418.3
C-H: [CH2]Cc1cccc(C(N)=O)c1S + [H] (hydrogen atom); 425.0
C-C: [CH2]C (ethyl radical) + NC(=O)c1ccc[c]c1S; 431.7
C-H: CCc1cc[c]c(C(N)=O)c1S + [H] (hydrogen atom); 461.5
N-H: CCc1cccc(C([NH])=O)c1S + [H] (hydrogen atom); 464.4
C-H: CCc1[c]ccc(C(N)=O)c1S + [H] (hydrogen atom); 470.4
C-H: CCc1c[c]cc(C(N)=O)c1S + [H] (hydrogen atom); 474.2

**CCc1cccc(C2CC2)c1S**

C-C: [CH3] (methyl radical) + [CH2]c1cccc(C2CC2)c1S; 325.0
S-H: CCc1cccc(C2CC2)c1[S] + [H] (hydrogen atom); 339.6
C-S: CCc1[c]c(C2CC2)ccc1 + [SH] (sulfanyl radical); 365.7
C-H: C[CH]c1cccc(C2CC2)c1S + [H] (hydrogen atom); 367.7
C-H: CCc1cccc([C]2CC2)c1S + [H] (hydrogen atom); 407.3
C-H: [CH2]Cc1cccc(C2CC2)c1S + [H] (hydrogen atom); 424.5
C-C: [CH2]C (ethyl radical) + Sc1[c]cccc1C1CC1; 427.0
C-H: CCc1cccc(C2[CH]C2)c1S + [H] (hydrogen atom); 454.4
C-C: CCc1ccc[c]c1S + [CH]1CC1; 469.7
C-H: CCc1cc[c]c(C2CC2)c1S + [H] (hydrogen atom); 469.9
C-H: CCc1[c]ccc(C2CC2)c1S + [H] (hydrogen atom); 470.9
C-H: CCc1c[c]cc(C2CC2)c1S + [H] (hydrogen atom); 472.4